Conformers (computed, isolated molecules, atoms numbered as in the SMILES, hydrogens last, ±0.1 kcal/mol)

C1CC[C@@H]2C[C@@H](SC[C@H]3CN3)CC[C@@H]2C1:

{"conformer": "1", "shape": "C5-C6-S7-C8 62°; C6-S7-C8-C9 -122°; S7-C8-C9-C10 93°; C5 on C4 equatorial; C13 on C14 axial; C3 on C4 axial; S7 on C6 equatorial; C15 on C14 equatorial", "energy_above_the_lowest_kcal_per_mol": 0.00}
{"conformer": "2", "shape": "C5-C6-S7-C8 -72°; C6-S7-C8-C9 172°; S7-C8-C9-C10 88°", "energy_above_the_lowest_kcal_per_mol": 4.70}
{"conformer": "3", "shape": "C5-C6-S7-C8 -72°; C6-S7-C8-C9 -173°; S7-C8-C9-C10 -144°", "energy_above_the_lowest_kcal_per_mol": 4.72}
{"conformer": "4", "shape": "C5-C6-S7-C8 -101°; C6-S7-C8-C9 69°; S7-C8-C9-C10 -158°", "energy_above_the_lowest_kcal_per_mol": 4.97}
{"conformer": "5", "shape": "C5-C6-S7-C8 -180°; C6-S7-C8-C9 166°; S7-C8-C9-C10 88°", "energy_above_the_lowest_kcal_per_mol": 4.98}

C1CC[C@@H]2C[C@@H](SC[C@H]3CN3)CC[C@H]2C1:

{"conformer": "1", "shape": "C5-C6-S7-C8 -164°; C6-S7-C8-C9 168°; S7-C8-C9-C10 89°; C5 on C4 equatorial; C13 on C14 equatorial; C3 on C4 equatorial; S7 on C6 axial; C15 on C14 equatorial", "energy_above_the_lowest_kcal_per_mol": 0.00}
{"conformer": "2", "shape": "C5-C6-S7-C8 -173°; C6-S7-C8-C9 -102°; S7-C8-C9-C10 -152°; C5 on C4 equatorial; C13 on C14 equatorial; C3 on C4 equatorial; S7 on C6 axial; C15 on C14 equatorial", "energy_above_the_lowest_kcal_per_mol": 0.49}
{"conformer": "3", "shape": "C5-C6-S7-C8 -77°; C6-S7-C8-C9 -79°; S7-C8-C9-C10 -154°; C5 on C4 equatorial; C13 on C14 equatorial; C3 on C4 equatorial; S7 on C6 axial; C15 on C14 equatorial", "energy_above_the_lowest_kcal_per_mol": 0.56}
{"conformer": "4", "shape": "C5-C6-S7-C8 -60°; C6-S7-C8-C9 100°; S7-C8-C9-C10 91°; C5 on C4 equatorial; C13 on C14 equatorial; C3 on C4 equatorial; S7 on C6 axial; C15 on C14 equatorial", "energy_above_the_lowest_kcal_per_mol": 0.75}
{"conformer": "5", "shape": "C5-C6-S7-C8 -169°; C6-S7-C8-C9 175°; S7-C8-C9-C10 -157°; C5 on C4 equatorial; C13 on C14 equatorial; C3 on C4 equatorial; S7 on C6 axial; C15 on C14 equatorial", "energy_above_the_lowest_kcal_per_mol": 0.77}

C1CC[C@@H]2C[C@@]2(CC[C@@H]2CC[C@@H]3CCC[C@H]3O2)NC1:

{"conformer": "1", "shape": "C5-C6-C7-C8 82°; C6-C7-C8-C9 -177°; C7-C8-C9-C10 -73°; C8 on C9 axial; C13 on C12 equatorial; C15 on C16 equatorial", "energy_above_the_lowest_kcal_per_mol": 0.00}
{"conformer": "2", "shape": "C5-C6-C7-C8 68°; C6-C7-C8-C9 53°; C7-C8-C9-C10 176°; hydrogen bond N18-H···O17 2.11 Å", "energy_above_the_lowest_kcal_per_mol": 0.51}
{"conformer": "3", "shape": "C5-C6-C7-C8 82°; C6-C7-C8-C9 171°; C7-C8-C9-C10 57°", "energy_above_the_lowest_kcal_per_mol": 2.01}
{"conformer": "4", "shape": "C5-C6-C7-C8 -10°; C6-C7-C8-C9 -172°; C7-C8-C9-C10 -67°; C8 on C9 axial; C13 on C12 equatorial; C15 on C16 equatorial", "energy_above_the_lowest_kcal_per_mol": 2.57}
{"conformer": "5", "shape": "C5-C6-C7-C8 74°; C6-C7-C8-C9 81°; C7-C8-C9-C10 51°; hydrogen bond N18-H···O17 2.08 Å", "energy_above_the_lowest_kcal_per_mol": 2.67}

C1CC[C@@H]2C[C@]2(CC[C@@H]2CC[C@@H]3CCC[C@@H]3O2)NC1:

{"conformer": "1", "shape": "C5-C6-C7-C8 -93°; C6-C7-C8-C9 57°; C7-C8-C9-C10 -180°", "energy_above_the_lowest_kcal_per_mol": 0.00}
{"conformer": "2", "shape": "C5-C6-C7-C8 -77°; C6-C7-C8-C9 180°; C7-C8-C9-C10 -173°", "energy_above_the_lowest_kcal_per_mol": 0.60}
{"conformer": "3", "shape": "C5-C6-C7-C8 -81°; C6-C7-C8-C9 -180°; C7-C8-C9-C10 62°", "energy_above_the_lowest_kcal_per_mol": 0.99}
{"conformer": "4", "shape": "C5-C6-C7-C8 150°; C6-C7-C8-C9 -169°; C7-C8-C9-C10 -175°", "energy_above_the_lowest_kcal_per_mol": 2.86}
{"conformer": "5", "shape": "C5-C6-C7-C8 29°; C6-C7-C8-C9 174°; C7-C8-C9-C10 -66°", "energy_above_the_lowest_kcal_per_mol": 3.06}

C1CC[C@@H]2C[C@]2(CC[C@@H]2CC[C@@H]3CCC[C@H]3O2)NC1:

{"conformer": "1", "shape": "C5-C6-C7-C8 146°; C6-C7-C8-C9 67°; C7-C8-C9-C10 169°; C8 on C9 axial; C13 on C12 equatorial; C15 on C16 equatorial", "energy_above_the_lowest_kcal_per_mol": 0.00}
{"conformer": "2", "shape": "C5-C6-C7-C8 -66°; C6-C7-C8-C9 -87°; C7-C8-C9-C10 -168°; C8 on C9 axial; C13 on C12 equatorial; C15 on C16 equatorial; hydrogen bond N18-H···O17 1.99 Å", "energy_above_the_lowest_kcal_per_mol": 0.54}
{"conformer": "3", "shape": "C5-C6-C7-C8 -80°; C6-C7-C8-C9 169°; C7-C8-C9-C10 175°; C8 on C9 axial; C13 on C12 equatorial; C15 on C16 equatorial", "energy_above_the_lowest_kcal_per_mol": 1.04}
{"conformer": "4", "shape": "C5-C6-C7-C8 146°; C6-C7-C8-C9 -176°; C7-C8-C9-C10 -76°; C8 on C9 axial; C13 on C12 equatorial; C15 on C16 equatorial", "energy_above_the_lowest_kcal_per_mol": 1.46}
{"conformer": "5", "shape": "C5-C6-C7-C8 146°; C6-C7-C8-C9 174°; C7-C8-C9-C10 -77°; C8 on C9 axial; C13 on C12 equatorial; C15 on C16 equatorial", "energy_above_the_lowest_kcal_per_mol": 1.47}

C1CC[C@H]2C[C@H]2C1:

{"conformer": "1", "shape": "differs in other angles", "energy_above_the_lowest_kcal_per_mol": 0.00}
{"conformer": "2", "shape": "differs in other angles", "energy_above_the_lowest_kcal_per_mol": 3.22}